Proton affinities, calculated (gas phase, 298.15 K, from a machine-learned potential, ±3 kJ/mol):

CSC1CCC(C)C1

{"ion_formed": "C[SH+]C1CCC(C)C1", "atom": "S", "proton_affinity_kj_per_mol": 865}

COC(=O)c1ccc2ccc(C(=O)OC)nc2c1

{"ion_formed": "COC(=O)c1ccc2ccc(C(=O)OC)[nH+]c2c1", "atom": "N", "proton_affinity_kj_per_mol": 957}
{"ion_formed": "COC(=O)c1ccc2ccc(C(=[OH+])OC)nc2c1", "atom": "O", "proton_affinity_kj_per_mol": 891}
{"ion_formed": "COC(=O)c1ccc2ccc(C(=[OH+])OC)cc2n1", "atom": "O", "proton_affinity_kj_per_mol": 847}
{"ion_formed": "COC(=O)c1ccc2ccc(C(=O)[OH+]C)cc2n1", "atom": "O", "proton_affinity_kj_per_mol": 761}

COC(=O)c1nc2c(Sc3ncccn3)cc(C#N)nc2[nH]1

{"ion_formed": "COC(=O)c1nc2c(Sc3nccc[nH+]3)cc(C#N)nc2[nH]1", "atom": "N", "proton_affinity_kj_per_mol": 946}
{"ion_formed": "COC(=O)c1[nH]c2nc(C#N)cc(Sc3ncccn3)c2[nH+]1", "atom": "N", "proton_affinity_kj_per_mol": 942}
{"ion_formed": "COC(=O)c1nc2c(Sc3ncccn3)cc(C#N)[nH+]c2[nH]1", "atom": "N", "proton_affinity_kj_per_mol": 900}
{"ion_formed": "COC(=[OH+])c1nc2c(Sc3ncccn3)cc(C#N)nc2[nH]1", "atom": "O", "proton_affinity_kj_per_mol": 841}
{"ion_formed": "COC(=O)c1nc2c(Sc3ncccn3)cc(C#[NH+])nc2[nH]1", "atom": "N", "proton_affinity_kj_per_mol": 825}
{"ion_formed": "COC(=O)c1nc2c([SH+]c3ncccn3)cc(C#N)nc2[nH]1", "atom": "S", "proton_affinity_kj_per_mol": 806}
{"ion_formed": "C[OH+]C(=O)c1nc2c(Sc3ncccn3)cc(C#N)nc2[nH]1", "atom": "O", "proton_affinity_kj_per_mol": 769}